Computed bonds broken and formed (gas phase, 298.15 K, bond dissociation enthalpies in kcal/mol, ±0.5 kcal/mol):

CC(=O)OCCC(C)Cl + BrBr → CC(=O)OCCC(Cl)CBr + Br; broken C-H in CC(=O)OCCC(C)Cl 101.8, Br-Br in BrBr 46.0; formed C-Br in CC(=O)OCCC(Cl)CBr 70.2, H-Br in Br 87.2; ΔH 147.8 - 157.4 = -9.6 kcal/mol

CC(=O)OCCC(C)N + Cl → CC(=O)OCl + CCC(C)N; broken O-C in CC(=O)OCCC(C)N 90.2, Cl-H in Cl 103.0; formed O-Cl in CC(=O)OCl 47.0, C-H in CCC(C)N 100.8; ΔH 193.2 - 147.8 = 45.4 kcal/mol

CC(=O)OCCC(C)N(C)C + S → CC(=O)OCS + CC(C)N(C)C; broken C-C in CC(=O)OCCC(C)N(C)C 89.7, S-H in S 90.9; formed C-S in CC(=O)OCS 74.6, C-H in CC(C)N(C)C 101.2; ΔH 180.6 - 175.8 = 4.8 kcal/mol

CC(=O)OCCC(C)S + O → CC(=O)OO + CCC(C)S; broken O-C in CC(=O)OCCC(C)S 90.0, O-H in O 118.6; formed O-O in CC(=O)OO 45.8, C-H in CCC(C)S 101.4; ΔH 208.6 - 147.2 = 61.4 kcal/mol

CC(Br)CCC#N + CCl → CC + N#CCCC(Cl)Br; broken C-C in CC(Br)CCC#N 90.5, C-Cl in CCl 83.6; formed C-C in CC 90.0, C-Cl in N#CCCC(Cl)Br 80.0; ΔH 174.1 - 170.0 = 4.1 kcal/mol